# Geometry and vibrations (computed, isolated molecules, Å, at the energy minimum)

## CP(C)[C@@H]1CC[C@@H](C(=O)N(C#N)C=O)C1, C10H15N2O2P

Vibrational wavenumbers, cm⁻¹: 9, 37, 44, 68, 101, 124, 136, 140, 178, 194, 210, 215, 223, 243, 254, 276, 323, 335, 406, 443, 478, 514, 539, 636, 690, 698, 730, 738, 800, 810, 825, 857, 876, 894, 916, 949, 952, 966, 970, 1016, 1030, 1036, 1102, 1110, 1148, 1184, 1195, 1247, 1271, 1281, 1284, 1306, 1317, 1330, 1337, 1347, 1360, 1396, 1397, 1466, 1469, 1477, 1482, 1486, 1497, 1510, 1795, 1805, 2304, 3002, 3023, 3025, 3036, 3045, 3049, 3078, 3106, 3112, 3112, 3114, 3124, 3126, 3127, 3128
Zero-point energy: 151.5 kcal/mol
Entropy at 298.15 K (vibrations below 60 cm^-1 counted as 60): 546.1 J/(mol K)
Rotational constants (GHz): 1.347, 0.238, 0.218

30
CP(C)[C@@H]1CC[C@@H](C(=O)N(C#N)C=O)C1 C10H15N2O2P
H -1.0232 -1.4418 4.5459
H -1.6579 -2.1283 3.0556
O 0.2527 2.2703 -1.2668
H 0.1941 1.3133 3.3117
C -0.1798 2.4659 -3.9671
H 1.3615 -0.6183 -1.9304
C -0.6930 -1.5398 0.1774
C 0.3527 1.2402 -1.8785
H 1.1435 0.4157 4.5133
C 1.1416 -0.0157 0.1605
H -0.7279 -1.6899 -2.0207
H -0.2251 3.3041 -3.2709
H -1.7857 -0.3799 3.3462
N 0.3128 -0.8550 -4.6396
H -1.6975 -1.8027 0.5051
H -1.5454 -0.2838 -1.3514
C -1.1547 -1.2606 3.4796
C 0.9685 0.5562 3.4471
N 0.1418 1.2563 -3.2965
H -0.7341 0.3812 1.1523
H 1.8963 0.9130 3.0019
C -0.0370 -0.4572 1.0345
C -0.6834 -0.9437 -1.2315
O -0.3669 2.5092 -5.1471
P 0.4933 -1.0514 2.6955
H 1.9718 -0.7120 0.2936
C 0.6363 -0.1137 -1.2917
H 1.4933 0.9853 0.3987
H -0.0811 -2.4451 0.2064
C 0.2324 0.1282 -4.0332

## CCc1cnccc1NC(C)=O, C9H12N2O

Vibrational wavenumbers, cm⁻¹: 21, 42, 72, 99, 129, 166, 210, 240, 297, 323, 350, 428, 473, 528, 540, 574, 605, 618, 680, 771, 794, 798, 862, 867, 948, 972, 984, 1002, 1018, 1058, 1072, 1081, 1093, 1196, 1220, 1253, 1268, 1284, 1326, 1339, 1368, 1403, 1419, 1448, 1475, 1496, 1497, 1503, 1518, 1524, 1552, 1629, 1649, 1776, 3020, 3039, 3052, 3082, 3114, 3125, 3125, 3151, 3172, 3178, 3262, 3651
Zero-point energy: 125.6 kcal/mol
Entropy at 298.15 K (vibrations below 60 cm^-1 counted as 60): 453.4 J/(mol K)
Rotational constants (GHz): 1.311, 0.738, 0.493

24
CCc1cnccc1NC(C)=O C9H12N2O
C -2.0791 -0.3506 1.5598
H -1.2484 -1.0419 1.7043
H 2.1760 -0.7700 2.5567
C 2.9025 -0.4464 1.8131
C 0.6192 -0.2650 -2.0692
C -1.6605 0.8838 0.7588
C -1.1017 0.5423 -0.5949
N -1.5202 0.3786 -2.9735
H 3.7739 -1.0910 1.8461
C -0.2788 -0.0875 -3.1133
C 2.3374 -0.4761 0.4130
O 2.9985 -0.7959 -0.5512
H -2.5279 1.5286 0.6183
H -0.9421 1.4801 1.3293
H -2.8601 -0.8930 1.0295
C 0.2020 0.0544 -0.7788
C -1.8936 0.6804 -1.7284
N 1.0193 -0.0840 0.3478
H 0.0266 -0.3345 -4.1218
H -2.4618 -0.0695 2.5399
H 3.2119 0.5704 2.0534
H -2.9011 1.0655 -1.6147
H 0.5961 0.1599 1.2246
H 1.6118 -0.6387 -2.2486

## COc1ccc(/C=C\OCC(F)F)cc1, C11H12F2O2

Vibrational wavenumbers, cm⁻¹: 15, 31, 53, 60, 95, 112, 144, 201, 240, 250, 300, 312, 322, 418, 423, 444, 479, 490, 536, 564, 585, 641, 716, 725, 758, 790, 823, 840, 852, 914, 924, 950, 984, 1012, 1031, 1084, 1116, 1132, 1142, 1165, 1180, 1183, 1201, 1213, 1232, 1263, 1293, 1322, 1337, 1348, 1355, 1408, 1440, 1453, 1459, 1480, 1498, 1506, 1518, 1554, 1618, 1660, 1711, 3021, 3051, 3088, 3111, 3134, 3158, 3171, 3175, 3192, 3199, 3219, 3239
Zero-point energy: 133.9 kcal/mol
Entropy at 298.15 K (vibrations below 60 cm^-1 counted as 60): 505.8 J/(mol K)
Rotational constants (GHz): 1.699, 0.201, 0.191

27
COc1ccc(/C=C\OCC(F)F)cc1 C11H12F2O2
H -1.3881 -2.2970 -4.5939
C -1.0547 -0.6381 -2.5138
C -1.3947 -1.2212 -4.7779
C 1.0476 -0.2358 2.2940
C 0.9254 2.6307 3.5396
H -2.1143 -0.9911 -5.5562
H -2.4083 0.6391 -1.4695
C 0.8053 -1.4499 -1.2298
H -0.8537 1.6151 4.1003
O -1.8176 -0.5097 -3.6323
H 0.6476 0.7753 4.5495
C 0.3833 -0.7558 -0.0953
H 2.0388 -1.5260 1.0690
C 0.1495 1.3559 3.7699
H 0.4741 -1.9541 -3.2823
F 0.8828 3.3763 4.6733
H -1.1630 0.5403 0.6574
H 0.5413 3.2227 2.7107
C 0.1055 -1.4009 -2.4325
C 1.1893 -0.8577 1.1187
F 2.2273 2.3467 3.2879
H 1.7463 -0.3994 3.1039
C -1.5010 0.0577 -1.3887
O 0.0214 0.6245 2.5723
H 1.7081 -2.0447 -1.1770
H -0.4007 -0.9028 -5.0968
C -0.7972 -0.0001 -0.2004

## O/N=C\N1CCCC1, C5H10N2O

Vibrational wavenumbers, cm⁻¹: 71, 89, 159, 207, 266, 317, 351, 532, 556, 572, 758, 847, 879, 892, 906, 926, 937, 944, 995, 1053, 1155, 1183, 1195, 1210, 1262, 1279, 1313, 1330, 1353, 1356, 1378, 1403, 1407, 1496, 1504, 1528, 1538, 1723, 2988, 3055, 3062, 3067, 3088, 3115, 3123, 3130, 3171, 3858
Zero-point energy: 98.0 kcal/mol
Entropy at 298.15 K (vibrations below 60 cm^-1 counted as 60): 369.3 J/(mol K)
Rotational constants (GHz): 4.717, 1.389, 1.137

18
O/N=C\N1CCCC1 C5H10N2O
C 0.6042 -0.0098 -1.3388
H 0.0597 0.6661 -2.0088
O -1.9395 -1.5812 1.5434
H 2.2223 1.4511 -1.2399
H 0.3516 -0.3132 1.7664
C 1.7024 0.7397 -0.6028
H -1.6158 -1.2169 -1.6355
H -1.0001 0.7194 1.3182
C -1.4120 -1.1183 -0.5758
H 0.9791 -0.8465 -1.9264
H -2.6584 -2.0615 1.9566
C 0.9305 1.3948 0.5396
H 1.5663 1.7226 1.3588
N -2.3030 -1.6632 0.1715
H 0.3878 2.2622 0.1617
C -0.0550 0.3100 0.9717
N -0.2500 -0.4853 -0.2520
H 2.4301 0.0302 -0.2079

## CC(C)c1c[nH]c2cc([N+](=O)[O-])ccc12, C11H12N2O2

Vibrational wavenumbers, cm⁻¹: 49, 51, 76, 118, 151, 221, 232, 243, 267, 279, 286, 354, 379, 396, 429, 461, 482, 551, 580, 592, 628, 648, 730, 748, 775, 798, 828, 840, 846, 899, 900, 932, 954, 974, 976, 1049, 1090, 1100, 1121, 1140, 1151, 1198, 1251, 1262, 1323, 1326, 1346, 1377, 1382, 1398, 1403, 1421, 1446, 1492, 1496, 1500, 1510, 1519, 1525, 1577, 1597, 1640, 1668, 3015, 3031, 3034, 3104, 3110, 3118, 3120, 3194, 3228, 3239, 3260, 3692
Zero-point energy: 136.0 kcal/mol
Entropy at 298.15 K (vibrations below 60 cm^-1 counted as 60): 475.6 J/(mol K)
Rotational constants (GHz): 1.626, 0.315, 0.272

27
CC(C)c1c[nH]c2cc([N+](=O)[O-])ccc12 C11H12N2O2
H 1.6950 3.0632 1.2723
N -0.5242 2.1429 -0.3020
C 1.0201 -0.7934 0.9965
H 2.7391 -0.9628 2.2796
C -1.5866 -1.3609 -0.9241
C 2.0723 -0.3059 1.7455
H -3.6417 -0.6580 -0.8562
C 2.2839 1.0780 1.8174
H -3.4068 -2.1415 -1.7852
H 0.3287 -2.2433 -1.4769
H -0.5666 -1.5403 -2.8205
N 3.4065 1.5713 2.6185
C 0.4349 1.4946 0.4307
H -0.6105 3.1359 -0.4014
H 0.8467 -1.8589 0.9385
C -1.3681 1.2081 -0.8607
H -2.9033 -0.5979 -2.4616
H -2.1971 1.5251 -1.4692
H -1.6933 -1.9733 -0.0229
C 1.4880 2.0086 1.1777
C -0.9743 -0.0562 -0.5111
O 3.5725 2.7825 2.6850
C -0.6680 -2.1068 -1.8940
C 0.1833 0.1072 0.3212
H -1.0771 -3.0879 -2.1357
O 4.1148 0.7456 3.1766
C -2.9681 -1.1759 -1.5380

## Sc1ccc2[nH]cnc2c1Cl, C7H5ClN2S

Vibrational wavenumbers, cm⁻¹: 95, 119, 167, 216, 228, 241, 334, 364, 445, 447, 494, 513, 617, 636, 652, 719, 776, 802, 875, 893, 915, 946, 960, 996, 1107, 1151, 1184, 1218, 1277, 1326, 1370, 1413, 1465, 1497, 1530, 1620, 1659, 2721, 3188, 3207, 3256, 3682
Zero-point energy: 67.6 kcal/mol
Entropy at 298.15 K (vibrations below 60 cm^-1 counted as 60): 399.4 J/(mol K)
Rotational constants (GHz): 1.492, 0.701, 0.477

16
Sc1ccc2[nH]cnc2c1Cl C7H5ClN2S
C 1.8681 1.8398 -0.7412
C -1.3502 -0.6706 1.1207
H -0.9610 1.1221 2.2339
C 0.6058 0.1351 -0.6602
C -0.7072 0.5251 1.3702
N 1.1052 2.0047 0.3806
N 1.6071 0.7404 -1.3960
C -1.0436 -1.4795 0.0028
H -1.3779 -3.4109 -1.2540
C -0.0604 -1.0745 -0.8919
S -1.9736 -2.9660 -0.1439
H -2.1185 -1.0121 1.8005
H 1.1505 2.7735 1.0224
C 0.2734 0.9088 0.4592
H 2.6071 2.5677 -1.0305
Cl 0.3753 -2.0035 -2.2726